# Bond dissociation enthalpy by substituent, computed (gas phase, 298.15 K, machine-learned potential, ±0.6 kcal/mol)

| substituent | molecule | product | bond dissociation enthalpy (kcal/mol) |
| --- | --- | --- | --- |
| methylthio | CSCOC(=O)c1cccc(C(C)=O)c1 | CSCOC(=O)c1cc[c]c(C(C)=O)c1 + [H] | 112.8 |
| hydroxy | CC(=O)c1cccc(C(=O)OCO)c1 | CC(=O)c1[c]ccc(C(=O)OCO)c1 + [H] | 112.6 |
| vinyl | C=CCOC(=O)c1cccc(C(C)=O)c1 | C=CCOC(=O)c1cc[c]c(C(C)=O)c1 + [H] | 112.4 |
| fluoro | CC(=O)c1cccc(C(=O)OCF)c1 | CC(=O)c1[c]ccc(C(=O)OCF)c1 + [H] | 112.5 |
| cyano | CC(=O)c1cccc(C(=O)OCC#N)c1 | CC(=O)c1[c]ccc(C(=O)OCC#N)c1 + [H] | 112.7 |
| dimethylamino | CC(=O)c1cccc(C(=O)OCN(C)C)c1 | CC(=O)c1[c]ccc(C(=O)OCN(C)C)c1 + [H] | 112.2 |
| hydroxymethyl | CC(=O)c1cccc(C(=O)OCCO)c1 | CC(=O)c1[c]ccc(C(=O)OCCO)c1 + [H] | 112.4 |
| ethyl | CCCOC(=O)c1cccc(C(C)=O)c1 | CCCOC(=O)c1cc[c]c(C(C)=O)c1 + [H] | 112.4 |
| chloro | CC(=O)c1cccc(C(=O)OCCl)c1 | CC(=O)c1[c]ccc(C(=O)OCCl)c1 + [H] | 112.6 |
| formyl | CC(=O)c1cccc(C(=O)OCC=O)c1 | CC(=O)c1[c]ccc(C(=O)OCC=O)c1 + [H] | 112.6 |
| acetyl | CC(=O)COC(=O)c1cccc(C(C)=O)c1 | CC(=O)COC(=O)c1cc[c]c(C(C)=O)c1 + [H] | 112.5 |
| acetoxy | CC(=O)OCOC(=O)c1cccc(C(C)=O)c1 | CC(=O)OCOC(=O)c1cc[c]c(C(C)=O)c1 + [H] | 112.9 |
| carbamoyl | CC(=O)c1cccc(C(=O)OCC(N)=O)c1 | CC(=O)c1[c]ccc(C(=O)OCC(N)=O)c1 + [H] | 112.2 |
| trifluoromethyl | CC(=O)c1cccc(C(=O)OCC(F)(F)F)c1 | CC(=O)c1[c]ccc(C(=O)OCC(F)(F)F)c1 + [H] | 112.8 |
| mercapto | CC(=O)c1cccc(C(=O)OCS)c1 | CC(=O)c1[c]ccc(C(=O)OCS)c1 + [H] | 112.5 |
| methoxy | COCOC(=O)c1cccc(C(C)=O)c1 | COCOC(=O)c1cc[c]c(C(C)=O)c1 + [H] | 112.8 |
| bromo | CC(=O)c1cccc(C(=O)OCBr)c1 | CC(=O)c1[c]ccc(C(=O)OCBr)c1 + [H] | 112.4 |
| isopropyl | CC(=O)c1cccc(C(=O)OCC(C)C)c1 | CC(=O)c1[c]ccc(C(=O)OCC(C)C)c1 + [H] | 112.4 |
| methylsulfonyl | CC(=O)c1cccc(C(=O)OCS(C)(=O)=O)c1 | CC(=O)c1[c]ccc(C(=O)OCS(C)(=O)=O)c1 + [H] | 112.9 |
| amino | CC(=O)c1cccc(C(=O)OCN)c1 | CC(=O)c1[c]ccc(C(=O)OCN)c1 + [H] | 113.8 |